**Geometry and vibrations (computed, isolated molecules, Å, at the energy minimum)**

**CO[C@H]1C[C@H]1C, C5H10O**

Frequencies (harmonic, cm-1): 126, 175, 202, 240, 264, 362, 460, 590, 776, 802, 852, 918, 982, 1042, 1074, 1107, 1130, 1144, 1170, 1188, 1199, 1229, 1269, 1378, 1410, 1429, 1476, 1498, 1501, 1505, 1513, 1518, 3006, 3038, 3068, 3104, 3114, 3123, 3142, 3146, 3160, 3240
Zero-point energy: 374.9 kJ/mol
Entropy at 298.15 K (vibrations below 60 cm^-1 counted as 60): 337.3 J/(mol K)
Rotational constants (GHz): 5.520, 2.992, 2.280

16
CO[C@H]1C[C@H]1C C5H10O
C -1.1612 -1.1344 -0.7326
H 0.7840 -1.9199 -0.0367
C -0.7376 -0.4287 0.5067
H 0.6553 0.8093 -1.4635
H 0.9902 1.3942 1.1796
H -1.5208 -0.4980 -1.5283
H -1.6513 -2.0913 -0.6419
H -0.9107 -0.9122 1.4631
O -0.9288 0.9494 0.5245
H 1.4293 -0.6009 -2.1875
C -0.0546 1.5784 1.4398
C 1.1769 -0.1203 -1.2426
H -0.2574 2.6443 1.3942
H 2.1081 0.1260 -0.7324
H -0.2319 1.2219 2.4584
C 0.3106 -1.0177 -0.4009

**c1noc(OC[C@H]2CC[C@@H]3NCS[C@H]3CC2)n1, C11H17N3O2S**

Frequencies (harmonic, cm-1): 26, 31, 56, 68, 89, 158, 170, 217, 222, 254, 281, 289, 321, 332, 380, 415, 451, 461, 511, 544, 573, 590, 636, 697, 723, 758, 772, 778, 840, 853, 878, 900, 908, 925, 926, 959, 967, 982, 1004, 1028, 1049, 1056, 1069, 1079, 1084, 1117, 1145, 1162, 1168, 1183, 1210, 1214, 1227, 1260, 1271, 1274, 1293, 1301, 1307, 1328, 1339, 1349, 1367, 1376, 1388, 1396, 1399, 1407, 1414, 1424, 1481, 1490, 1490, 1494, 1504, 1507, 1508, 1571, 1644, 3000, 3006, 3014, 3028, 3031, 3037, 3051, 3072, 3074, 3080, 3080, 3084, 3087, 3135, 3146, 3268, 3488
Zero-point energy: 753.7 kJ/mol
Entropy at 298.15 K (vibrations below 60 cm^-1 counted as 60): 517.0 J/(mol K)
Rotational constants (GHz): 1.379, 0.164, 0.154

34
c1noc(OC[C@H]2CC[C@@H]3NCS[C@H]3CC2)n1 C11H17N3O2S
H -0.8114 -1.8712 1.3942
C -1.4736 1.0816 -1.5936
C 0.1373 -1.4199 1.6783
C 0.8999 -0.8167 -0.5653
C 2.9219 -0.6495 4.5404
H -2.1707 -0.1189 -4.5680
H -0.0745 1.7008 -3.7261
H 0.2611 -1.6724 -0.8109
H -1.9747 1.6044 -4.9497
H -1.0947 0.8162 1.7909
C 0.4653 -0.2340 0.7873
C -0.4865 0.2327 -2.3945
N 2.2766 -0.9975 3.3800
H 1.9023 -1.2254 -0.4292
H 1.5670 -0.2731 -2.5317
H 1.3333 0.2628 1.2265
C -1.8454 0.8449 -4.1849
S -2.9015 1.2467 -2.7063
N 2.1617 -0.3000 5.5345
H -2.0856 -0.5254 -0.2972
H -0.2850 1.7746 0.5879
C 1.0382 -0.8371 3.7410
H -1.0351 2.0758 -1.4608
H 0.9257 -2.1701 1.6436
H -2.7207 1.0410 0.1474
C 0.8949 0.1246 -1.7708
H -0.9072 -0.7770 -2.4685
H 1.2712 1.1149 -1.4963
C -1.8269 0.5345 -0.2175
C -0.6889 0.7782 0.7788
N -0.4669 0.7652 -3.7531
H 3.9930 -0.6571 4.6457
O -0.0612 -1.0282 3.0569
O 0.8608 -0.4253 4.9910

**C[C@H]([C@@H]1CCCCCNC1)[C@H]1CCNCCCN1, C15H31N3**

Frequencies (harmonic, cm-1): 34, 47, 60, 100, 117, 139, 160, 187, 198, 208, 234, 251, 257, 276, 296, 306, 340, 351, 357, 374, 388, 425, 434, 454, 481, 484, 535, 539, 548, 607, 718, 721, 734, 769, 784, 826, 838, 865, 869, 874, 894, 904, 908, 930, 939, 953, 971, 987, 1001, 1011, 1032, 1042, 1058, 1069, 1079, 1108, 1129, 1132, 1145, 1158, 1161, 1165, 1181, 1182, 1193, 1202, 1219, 1249, 1255, 1259, 1270, 1278, 1296, 1303, 1313, 1319, 1323, 1335, 1343, 1360, 1363, 1377, 1379, 1384, 1387, 1388, 1390, 1398, 1406, 1406, 1409, 1415, 1420, 1423, 1478, 1479, 1483, 1488, 1489, 1491, 1496, 1498, 1502, 1507, 1509, 1513, 1520, 1523, 1525, 1556, 2932, 2950, 2987, 2988, 3001, 3014, 3016, 3018, 3020, 3026, 3029, 3033, 3040, 3050, 3056, 3057, 3060, 3063, 3064, 3064, 3068, 3075, 3080, 3082, 3093, 3094, 3109, 3134, 3523, 3538, 3556
Zero-point energy: 1209.8 kJ/mol
Entropy at 298.15 K (vibrations below 60 cm^-1 counted as 60): 560.9 J/(mol K)
Rotational constants (GHz): 0.761, 0.234, 0.204

49
C[C@H]([C@@H]1CCCCCNC1)[C@H]1CCNCCCN1 C15H31N3
C -0.3396 2.9312 -0.8692
H -3.0264 2.5246 -0.6004
H -1.2884 -0.9065 -0.2713
C -2.7113 3.2093 0.1935
H 1.7117 -2.6606 1.2417
C -2.4250 1.0372 1.6497
H -1.1887 1.0514 -0.4917
H 2.5404 1.3755 0.1075
C 1.4105 -4.3396 -0.0653
H -0.6171 2.8487 -1.9244
H 3.4763 -1.5215 -0.0357
N 0.2966 -3.8653 -0.8917
H 0.6299 3.4330 -0.8445
N -1.0299 0.8324 2.0256
N 1.8732 -1.5351 -1.3625
H 0.5542 0.6746 -2.1083
C 2.2353 1.2643 -0.9354
C -0.2224 1.5177 -0.2988
H -1.5262 4.6961 -0.7986
C -2.8419 2.5054 1.5562
H -0.0014 2.5721 1.5808
C -1.3536 3.8318 -0.1541
H 0.9388 1.1174 1.5063
H -3.0196 0.5561 2.4274
C 0.8490 -0.8009 -0.6031
C -0.5084 -1.4867 -0.7661
C 2.2765 -3.2183 0.4924
H 2.0233 -4.9900 -0.6933
C 0.8305 0.6772 -1.0467
H -0.2297 -4.6691 -1.1995
H 2.3011 2.2435 -1.4060
H -0.7544 -1.4966 -1.8334
H -3.4436 4.0187 0.1925
C -0.0269 1.5401 1.2305
H -1.6363 -3.2518 -0.3941
C 2.8462 -2.2533 -0.5481
H 1.3982 -2.2254 -1.9273
H -3.8986 2.5396 1.8280
H 3.1065 -3.6796 1.0332
H -0.9170 4.2369 0.7617
H 2.9443 0.6038 -1.4286
H 3.4973 -2.8031 -1.2315
H -2.3126 3.0766 2.3235
H 1.1229 -0.8158 0.4593
H -2.7024 0.5462 0.7038
H -0.4551 -2.9202 0.8523
H 1.0563 -4.9447 0.7816
C -0.6100 -2.9175 -0.2335
H -0.8328 -0.1597 2.0158

**C[C@H]([C@@H]1CCCCCNC1)[C@@H]1CCNCCCN1, C15H31N3**

Frequencies (harmonic, cm-1): 36, 42, 52, 93, 105, 146, 176, 179, 185, 216, 232, 247, 277, 283, 292, 304, 329, 338, 353, 391, 405, 432, 436, 460, 470, 502, 513, 532, 555, 624, 718, 732, 734, 745, 752, 780, 824, 854, 867, 879, 889, 895, 908, 931, 956, 974, 980, 1015, 1018, 1030, 1036, 1048, 1051, 1080, 1088, 1096, 1119, 1137, 1141, 1151, 1169, 1176, 1182, 1186, 1197, 1205, 1223, 1242, 1258, 1266, 1280, 1281, 1288, 1308, 1315, 1319, 1332, 1340, 1351, 1356, 1362, 1366, 1372, 1375, 1382, 1394, 1397, 1405, 1407, 1408, 1410, 1416, 1423, 1424, 1470, 1477, 1484, 1485, 1488, 1495, 1500, 1503, 1503, 1504, 1506, 1508, 1509, 1514, 1516, 1520, 2952, 2953, 2959, 2962, 2972, 2980, 3009, 3017, 3020, 3029, 3034, 3036, 3038, 3048, 3049, 3050, 3054, 3061, 3062, 3067, 3068, 3071, 3089, 3090, 3091, 3106, 3107, 3127, 3510, 3561, 3564
Zero-point energy: 1209.2 kJ/mol
Entropy at 298.15 K (vibrations below 60 cm^-1 counted as 60): 561.8 J/(mol K)
Rotational constants (GHz): 0.728, 0.232, 0.203

49
C[C@H]([C@@H]1CCCCCNC1)[C@@H]1CCNCCCN1 C15H31N3
H -1.7064 -1.1655 3.5848
H 0.7174 1.8930 1.3450
C 0.4119 1.3526 -0.6904
H 0.7866 -2.0633 2.3885
H 1.2007 -1.4984 -3.4872
H -0.3271 0.7734 -1.2514
H -2.3559 -2.4067 -0.0402
C -1.3313 2.3165 0.9209
C -0.8767 -3.3833 2.7317
H -0.6414 -2.4857 0.3227
C 0.6741 1.9367 -3.6679
H -1.7231 2.2118 1.9308
H 0.9689 3.4309 -0.6521
C -0.6316 -0.9935 3.6171
H -0.3797 -0.7397 4.6461
C -0.3265 0.0381 1.3612
H 0.6856 -2.6869 4.0096
H -0.0672 -0.5337 -2.7925
N 1.2177 2.7564 -2.5866
H -0.4017 1.7545 -3.5315
H 1.3034 -1.4405 -1.0382
H 0.7756 2.5096 -4.5910
C 1.3886 0.5981 -3.8900
H 2.1663 0.4266 0.1937
H 2.7878 -0.9402 -1.8179
H -1.3217 -3.8663 3.6038
H -1.1020 3.3673 0.7518
H 0.5073 -0.5966 1.0299
H -2.4622 -0.3090 1.4418
C 1.0131 -0.5597 -2.9614
H -0.5597 3.1063 -1.4766
C 1.7558 -0.6353 -1.6255
H 0.5654 0.5628 3.0922
H -2.1141 2.0315 0.2155
H -2.6022 -3.6184 1.7083
N -1.9795 -2.8588 1.9362
C 0.0840 -2.2879 3.1919
C -1.6123 -2.1480 0.7147
H 1.2910 3.7124 -2.8995
C -0.0921 1.4383 0.7585
H -0.3005 -4.1494 2.1933
C -1.6079 -0.6175 0.8369
H 2.4796 1.3476 -1.2619
C 1.7776 0.6528 -0.8018
H -1.7799 -0.2332 -0.1709
C 0.4657 2.7412 -1.3365
N -0.3362 0.1940 2.8161
H 1.1484 0.2897 -4.9109
H 2.4664 0.7755 -3.8616

**N#CC[C@@H]1CC[C@@H](N)CC1, C8H14N2**

Frequencies (harmonic, cm-1): 71, 76, 149, 226, 247, 265, 280, 342, 353, 371, 410, 451, 486, 550, 685, 783, 801, 836, 877, 878, 922, 930, 977, 989, 1039, 1069, 1076, 1092, 1127, 1141, 1157, 1202, 1257, 1269, 1284, 1291, 1311, 1348, 1350, 1351, 1363, 1399, 1413, 1421, 1430, 1477, 1489, 1493, 1500, 1509, 1657, 2294, 2946, 3017, 3022, 3026, 3027, 3029, 3057, 3067, 3070, 3075, 3080, 3103, 3494, 3579
Zero-point energy: 564.4 kJ/mol
Entropy at 298.15 K (vibrations below 60 cm^-1 counted as 60): 406.1 J/(mol K)
Rotational constants (GHz): 2.797, 0.729, 0.703

24
N#CC[C@@H]1CC[C@@H](N)CC1 C8H14N2
C -0.2332 -1.2153 -0.5000
C -1.4995 0.8073 0.2903
H 3.1978 -0.8361 -0.0878
C 1.0131 0.8438 0.2075
H -1.5243 1.1780 -0.7454
H -2.3735 -1.0862 -0.2445
H 1.0221 1.2452 -0.8104
C 2.3488 -0.7376 -1.9818
H -2.7068 2.2519 1.0899
N 2.3657 -0.3680 -3.0773
H 1.9138 1.2136 0.7023
H -0.2153 0.9956 1.9808
H -0.2712 -0.8899 -1.5440
C -1.4679 -0.7128 0.2390
C 1.0455 -0.6802 0.1378
C 2.2957 -1.1878 -0.5894
C -0.2294 1.3339 0.9413
N -2.6572 1.2411 1.0674
H 2.3209 -2.2780 -0.5872
H -0.2481 2.4260 0.9596
H -3.5128 0.9177 0.6340
H 1.1059 -1.0677 1.1599
H -1.4737 -1.0874 1.2661
H -0.2162 -2.3072 -0.5080

**Oc1cncc(-c2ccccc2)c1, C11H9NO**

Frequencies (harmonic, cm-1): 57, 89, 111, 234, 256, 298, 337, 345, 412, 421, 485, 520, 554, 613, 625, 631, 710, 720, 724, 775, 860, 885, 916, 919, 936, 948, 990, 1007, 1017, 1038, 1048, 1074, 1102, 1174, 1188, 1194, 1203, 1246, 1284, 1312, 1350, 1354, 1357, 1454, 1486, 1512, 1544, 1614, 1632, 1651, 1658, 3143, 3179, 3180, 3184, 3193, 3199, 3200, 3210, 3835
Zero-point energy: 455.7 kJ/mol
Entropy at 298.15 K (vibrations below 60 cm^-1 counted as 60): 414.2 J/(mol K)
Rotational constants (GHz): 2.132, 0.452, 0.387

22
Oc1cncc(-c2ccccc2)c1 C11H9NO
C 0.1266 2.0118 0.0000
C -0.3597 -0.3919 -0.4640
H -0.4561 0.6476 -2.3484
C 2.1653 1.3254 1.7556
H -2.3643 -2.9934 -2.4055
C 0.8541 3.0054 0.6432
C -1.4445 -2.5205 -0.5173
C -0.7224 -1.5681 0.1850
H -2.3009 -4.2213 -0.4726
O -1.7971 -3.6664 0.1275
C -1.7887 -2.2667 -1.8412
N -1.4437 -1.1481 -2.4774
C 1.8759 2.6654 1.5226
C -0.7436 -0.2402 -1.8006
C 0.4105 0.6626 0.2258
H 2.4421 3.4382 2.0226
H -0.4732 -1.7428 1.2224
H 2.9626 1.0531 2.4326
C 1.4383 0.3317 1.1122
H 1.6833 -0.7084 1.2796
H 0.6171 4.0444 0.4635
H -0.6814 2.2821 -0.6658